Tautomeric equilibria (computed, gas phase, 298.15 K, from a machine-learned potential, ±0.4 kcal/mol)

tautomer A,tautomer B,ΔH (A to B) (kcal/mol),ΔG (A to B) (kcal/mol)
NCCNC(O)=NCN,NCCNC(=O)NCN,-13.4,-13.2
NCCN=C(O)NCN,NCCNC(=O)NCN,-13.8,-14.1
NCCN=C(O)NCO,NCCNC(=O)NCO,-11.8,-12.9
NCCNC(O)=NCO,NCCNC(=O)NCO,-16.3,-16.6
NCCN=C(O)NCS,NCCNC(=O)NCS,-13.8,-14.2
NCCNC(O)=NCS,NCCNC(=O)NCS,-14.7,-14.7
NCN=C(O)NCC=O,NCNC(=O)NCC=O,-11.7,-12.0
NCNC(O)=NCC=O,NCNC(=O)NCC=O,-14.2,-14.2
NCN=C(O)NC=CO,NCNC(=O)NCC=O,-18.3,-17.9
NCNC(O)=NC=CO,NCNC(=O)NCC=O,-19.3,-18.9
NCNC(O)=NCS,NCNC(=O)NCS,-14.3,-14.7
NCN=C(O)NCS,NCNC(=O)NCS,-12.5,-13.2
OC(=NCS)NCF,O=C(NCF)NCS,-15.9,-15.9
OC(=NCF)NCS,O=C(NCF)NCS,-14.5,-14.6
OC(=NCBr)NCS,O=C(NCS)NCBr,-13.9,-13.7
OC(=NCS)NCBr,O=C(NCS)NCBr,-15.6,-15.6
OC(=NCS)NCCl,O=C(NCS)NCCl,-14.6,-14.5
OC(=NCCl)NCS,O=C(NCS)NCCl,-14.2,-14.0